Geometry, calculated (isolated molecules, Å, at the energy minimum)

21
C7H10FNO2
C -0.4004 0.5912 -0.3268
H -3.3196 1.4608 -0.1126
H 0.1679 -1.5312 0.7743
O -1.3308 -0.1541 -0.0700
H -3.1145 0.6860 -1.6825
C -3.0993 1.6423 -1.1630
C 2.1297 -2.9737 1.6915
C 2.2238 -1.6163 1.0437
H 0.2879 2.5019 -1.1554
H 1.6137 0.2159 -0.9111
H 2.6502 -2.9373 2.6451
H 2.6438 -3.6945 1.0592
C 1.0209 0.2148 0.0087
H 1.4557 0.9914 0.6446
C -0.5911 1.8975 -0.9762
N 1.0498 -1.0638 0.6508
O 3.2871 -1.0435 0.8742
H -1.8770 3.3216 -1.8135
H 1.1044 -3.3008 1.8482
C -1.7974 2.3505 -1.3410
F -4.1049 2.4413 -1.6883
SMILES: CC(=O)NCC(=O)/C=C\CF

20
C6H10N2O2
H -3.0788 3.0851 -3.0276
H 2.1773 -3.6225 2.0713
H -0.2713 -1.4672 1.1140
O 2.8695 -1.1512 1.3133
H 1.8529 -2.5462 3.4217
O -1.6349 -0.2551 -0.0459
C -0.6677 0.4047 -0.4005
H 0.5056 -3.1436 2.4345
C -0.7434 1.5480 -1.2965
C 1.7594 -1.6178 1.5169
H 1.3729 -0.1362 -0.7612
H 0.1673 2.0719 -1.5558
C 1.5407 -2.8106 2.4138
H -2.8163 1.3606 -1.4837
C -1.9439 1.9280 -1.7823
H -1.4189 3.4880 -3.0029
C 0.7202 0.0530 0.0950
H 1.1442 0.9167 0.6147
N -2.1833 2.9843 -2.5941
N 0.6485 -1.0899 0.9553
SMILES: CC(=O)NCC(=O)/C=C/N

20
C6H10N2O2
C -0.1918 -0.3162 -0.9230
O -0.4071 2.4115 2.2994
H 0.7244 -0.3819 1.3437
C -0.6561 -1.1140 -3.1891
N 0.0210 -2.2625 -3.0543
H 0.2461 0.9513 4.4398
H -1.1230 -0.9609 -4.1532
C 0.1901 1.3480 2.3558
O 0.4732 -1.3033 -0.5886
C -0.4105 0.8109 0.0653
N 0.2387 0.4986 1.3047
H 0.0763 -2.9157 -3.8091
H -1.3570 0.7267 -2.4398
H 0.4702 -2.4407 -2.1679
H -0.0248 1.7417 -0.3583
H 1.7393 1.6040 3.7817
C -0.7879 -0.1628 -2.2207
H 1.3342 -0.1012 3.5102
H -1.4831 0.9625 0.2088
C 0.9277 0.9041 3.5945
SMILES: CC(=O)NCC(=O)/C=C\N

28
C12H12ClNO2
C 1.5050 2.5077 -1.4354
H 1.9293 4.0133 -2.9093
C -1.7449 -1.5571 -0.0264
C -3.3180 -3.3542 0.3865
H -2.5058 -0.7899 -0.1997
O -0.1468 -1.3132 1.7197
H -0.3783 0.4734 -1.0443
H 3.3619 1.9337 1.3351
N -2.2496 -2.6224 0.7850
H 4.6743 3.7965 0.3632
C -0.5505 -0.9195 0.6412
H 1.5455 0.4426 1.3310
C 1.8983 1.9075 -0.2327
C 3.7875 3.4309 -0.1320
Cl 4.2824 5.3049 -2.0081
C 3.0455 2.3871 0.4052
C 1.1649 0.8056 0.3820
C 2.2338 3.5498 -1.9829
H -3.9000 -5.3544 0.7873
H -1.7774 -2.7886 1.6578
C 3.3732 4.0045 -1.3250
H -1.4507 -1.9147 -1.0176
H -4.7431 -4.1438 1.7432
C 0.0745 0.1918 -0.1022
C -3.7727 -4.4284 1.3413
H -3.0790 -4.5862 2.1638
O -3.8794 -3.1406 -0.6754
H 0.6201 2.1634 -1.9513
SMILES: CC(=O)NCC(=O)/C=C/c1ccc(Cl)cc1

20
C7H7F3O3
C -1.7636 1.1886 2.1620
H 0.0080 1.8600 3.0736
H 1.0143 1.8640 -1.0637
C 0.9317 -2.4968 -3.0058
H 0.1285 0.2687 2.3011
C 0.3185 2.0059 0.9838
O 0.7511 -0.6394 -1.5755
C -0.2581 1.2798 2.1942
F -2.2024 0.4387 1.1412
F -2.3359 2.3857 2.0477
F -2.2217 0.6272 3.2864
C 0.4474 -0.0438 -0.3867
O 0.5334 3.1989 1.0593
H 0.9709 -3.5796 -3.0047
H 1.8717 -2.0772 -3.3548
H 0.0631 -0.7116 0.3685
O 0.3370 -2.6749 -0.6767
C 0.6236 1.2719 -0.2482
H 0.1454 -2.1547 -3.6764
C 0.6371 -2.0113 -1.6251
SMILES: CC(=O)O/C=C/C(=O)CC(F)(F)F

20
C7H7F3O3
H 3.4781 -1.9873 -0.0821
H -0.9797 -2.4777 0.5317
O 1.2048 -3.0014 0.5900
H 2.6452 -1.0381 -1.3395
H -2.9364 -1.0985 0.3944
F 0.8743 2.8744 0.2270
F -1.0572 3.0520 1.1660
O 0.3379 -1.0440 -0.1491
C 2.6694 -1.2948 -0.2826
C -0.2302 2.1960 0.5659
F 0.1326 1.2898 1.4829
C 1.3721 -1.9194 0.1124
H 2.8105 -0.3738 0.2802
H -0.0970 0.9713 -1.1445
C -0.9173 -1.4539 0.1941
C -0.8585 1.5688 -0.6539
C -2.0933 0.7472 -0.3117
C -1.9897 -0.6580 0.1175
O -3.1889 1.2651 -0.3981
H -1.1767 2.3822 -1.3007
SMILES: CC(=O)O/C=C\C(=O)CC(F)(F)F